Computed proton affinities (isolated molecules, 298.15 K, from a machine-learned potential, ±0.02 eV)

**O=S(=O)(NCBr)c1cccc(F)c1**

| ion formed | atom | proton affinity (eV) |
| --- | --- | --- |
| O=S(=[OH+])(NCBr)c1cccc(F)c1 | O | 8.162 |

**O=Cc1ccc2nc(C(=O)O)[nH]c2c1**

| ion formed | atom | proton affinity (eV) |
| --- | --- | --- |
| O=Cc1ccc2[nH+]c(C(=O)O)[nH]c2c1 | N | 9.384 |
| O=C(O)c1nc2ccc(C=[OH+])cc2[nH]1 | O | 8.736 |
| O=Cc1ccc2nc(C(O)=[OH+])[nH]c2c1 | O | 8.425 |
| O=Cc1ccc2nc(C(=O)[OH2+])[nH]c2c1 | O | 7.617 |

**C=CCC1=CC1C=O**

| ion formed | atom | proton affinity (eV) |
| --- | --- | --- |
| C=CCC1=CC1C=[OH+] | O | 8.887 |

**C=Cc1cccc(C(=O)CCN)c1**

| ion formed | atom | proton affinity (eV) |
| --- | --- | --- |
| C=Cc1cccc(C(=O)CC[NH3+])c1 | N | 9.913 |

**C=CCOCC=CC(C)C**

| ion formed | atom | proton affinity (eV) |
| --- | --- | --- |
| C=CC[OH+]CC=CC(C)C | O | 8.817 |

**CC(=O)Nc1cc(S(C)(=O)=O)[nH]n1**

| ion formed | atom | proton affinity (eV) |
| --- | --- | --- |
| CC(=O)Nc1cc(S(C)(=O)=O)[nH][nH+]1 | N | 9.342 |
| CC(=[OH+])Nc1cc(S(C)(=O)=O)[nH]n1 | O | 9.319 |
| CC(=O)Nc1cc(S(C)(=O)=[OH+])[nH]n1 | O | 8.340 |

**O=C(O)c1ccc(Cc2ccccc2)[nH]1**

| ion formed | atom | proton affinity (eV) |
| --- | --- | --- |
| OC(=[OH+])c1ccc(Cc2ccccc2)[nH]1 | O | 9.092 |

**CSCCC(C)Cc1ccccc1**

| ion formed | atom | proton affinity (eV) |
| --- | --- | --- |
| C[SH+]CCC(C)Cc1ccccc1 | S | 9.119 |

**COc1ccc(CP)cc1**

| ion formed | atom | proton affinity (eV) |
| --- | --- | --- |
| COc1ccc(C[PH3+])cc1 | P | 9.165 |
| C[OH+]c1ccc(CP)cc1 | O | 8.195 |

**COC1CCN(C=O)C1**

| ion formed | atom | proton affinity (eV) |
| --- | --- | --- |
| COC1CCN(C=[OH+])C1 | O | 9.446 |
| C[OH+]C1CCN(C=O)C1 | O | 8.322 |

**NC(CC(O)C1CCCCC1)Oc1cnc2c(F)cccc2c1**

| ion formed | atom | proton affinity (eV) |
| --- | --- | --- |
| NC(CC(O)C1CCCCC1)Oc1c[nH+]c2c(F)cccc2c1 | N | 9.818 |
| [NH3+]C(CC(O)C1CCCCC1)Oc1cnc2c(F)cccc2c1 | N | 9.650 |